## Proton affinities, calculated (gas phase, 298.15 K, machine-learned potential, ±0.5 kcal/mol)

### COC1CCCC1C=O

ion formed	atom	proton affinity (kcal/mol)
C[OH+]C1CCCC1C=O	O	209.7

### CS(=O)(=O)Oc1ccc(C2CC2)cc1

ion formed	atom	proton affinity (kcal/mol)
CS(=O)(=[OH+])Oc1ccc(C2CC2)cc1	O	192.9
CS(=O)(=O)[OH+]c1ccc(C2CC2)cc1	O	179.3

### C=CCCC(CC)CO

ion formed	atom	proton affinity (kcal/mol)
C=CCCC(CC)C[OH2+]	O	202.5

### CC(=O)NC1CCCC1N(C)C

ion formed	atom	proton affinity (kcal/mol)
CC(=O)NC1CCCC1[NH+](C)C	N	243.5

### Nc1cncnc1SC1CCCNC1

ion formed	atom	proton affinity (kcal/mol)
Nc1cnc[nH+]c1SC1CCCNC1	N	234.7
Nc1c[nH+]cnc1SC1CCCNC1	N	227.6
Nc1cncnc1[SH+]C1CCCNC1	S	204.5

### O=[N+]([O-])N1CCC(F)CC1

ion formed	atom	proton affinity (kcal/mol)
O=[N+]([O-])[NH+]1CCC(F)CC1	N	195.8

### CC(C)(C)c1cccc(NCO)c1

ion formed	atom	proton affinity (kcal/mol)
CC(C)(C)c1cccc([NH2+]CO)c1	N	218.2